Calculated reaction enthalpies from bond strengths (isolated molecules, 298.15 K, bond dissociation enthalpies in kJ/mol, from a machine-learned potential, ±1.9 kJ/mol):

CCC1CNCN1 + bromine, BrBr -> CC(Br)C1CNCN1 + hydrogen bromide, Br
Broken: C-H in CCC1CNCN1 416.3, Br-Br in bromine, BrBr 192.5
Formed: C-Br in CC(Br)C1CNCN1 301.1, H-Br in hydrogen bromide, Br 364.7
ΔH = 608.8 - 665.8 = -57.0 kJ/mol

NC(=S)NC=O + water, O -> O=CNO + NC=S
Broken: N-C in NC(=S)NC=O 424.5, O-H in water, O 496.4
Formed: N-O in O=CNO 295.7, C-H in NC=S 386.5
ΔH = 920.9 - 682.2 = 238.7 kJ/mol

C=CC1CCN(F)C1 + hydrogen, [H][H] -> C=CC1CCNC1 + hydrogen fluoride, F
Broken: N-F in C=CC1CCN(F)C1 287.9, H-H in hydrogen, [H][H] 435.4
Formed: N-H in C=CC1CCNC1 381.3, F-H in hydrogen fluoride, F 570.3
ΔH = 723.3 - 951.6 = -228.3 kJ/mol